Computed isomers of C6H5N7O2S (gas phase, 298.15 K, ±0.03 eV)

isomer: enthalpy above the lowest of these (eV)
NC(=O)c1cc(NC(=O)c2nnns2)n[nH]1: 0.000
C/C(=N\c1nnsn1)c1[nH]nnc1C(=O)O: 0.811
COc1ncc(C(=O)Nc2nnns2)nn1: 1.477
N#CCn1c(CO)nnc1Oc1nnsn1: 1.991